A relaxed molecule: calculated positions (Å); atoms in the order of the SMILES, hydrogens last

## NCCC(=C=O)C1CCC1

atom x y z
N1 -0.694 -0.278 -2.730
C2 -1.167 -1.172 -1.684
C3 -0.075 -1.813 -0.822
C4 0.736 -0.795 -0.055
C5 2.000 -0.603 -0.363
O6 3.125 -0.444 -0.630
C7 0.114 0.017 1.044
C8 0.994 0.941 1.912
C9 -0.195 1.923 1.989
C10 -0.764 1.258 0.718
H11 -0.140 -0.791 -3.404
H12 -0.081 0.422 -2.331
H13 -1.849 -0.612 -1.044
H14 -1.756 -1.962 -2.153
H15 0.579 -2.411 -1.461
H16 -0.539 -2.500 -0.107
H17 -0.454 -0.657 1.693
H18 1.808 1.369 1.324
H19 1.398 0.534 2.836
H20 -0.822 1.714 2.855
H21 0.021 2.987 1.953
H22 -1.840 1.120 0.642
H23 -0.399 1.753 -0.183

Bonds of each atom but hydrogen, with their lengths:
N1: C2 1.455, H11 1.012, H12 1.012
C2: N1 1.455, C3 1.532, H13 1.090, H14 1.091
C3: C2 1.532, C4 1.511, H15 1.093, H16 1.095
C4: C3 1.511, C5 1.315, C7 1.501
C5: C4 1.315, O6 1.167
O6: C5 1.167
C7: C4 1.501, C8 1.543, C10 1.555, H17 1.095
C8: C7 1.543, C9 1.544, H18 1.092, H19 1.087
C9: C8 1.544, C10 1.543, H20 1.089, H21 1.086
C10: C7 1.555, C9 1.543, H22 1.087, H23 1.091